**Calculated vibrations (isolated molecules, harmonic)**

**CCO[C@H](Cl)[P@@](C)c1cc(CCO)cc2c1C[C@@H](C)N2, C15H23ClNO2P**

Vibrational wavenumbers, cm⁻¹: 23, 30, 38, 39, 59, 71, 93, 97, 130, 132, 152, 170, 180, 192, 221, 236, 238, 245, 257, 275, 298, 324, 340, 346, 363, 399, 420, 428, 456, 468, 487, 504, 563, 566, 600, 662, 692, 714, 723, 752, 788, 795, 818, 853, 866, 879, 882, 882, 892, 907, 921, 931, 958, 966, 1015, 1035, 1062, 1071, 1093, 1114, 1131, 1137, 1145, 1167, 1196, 1202, 1205, 1210, 1211, 1223, 1242, 1284, 1303, 1315, 1324, 1330, 1352, 1360, 1364, 1386, 1392, 1398, 1420, 1422, 1425, 1427, 1465, 1468, 1478, 1481, 1484, 1493, 1497, 1499, 1505, 1514, 1522, 1522, 1620, 1650, 2967, 3010, 3023, 3036, 3038, 3038, 3041, 3041, 3047, 3095, 3105, 3106, 3114, 3122, 3124, 3124, 3127, 3130, 3141, 3165, 3182, 3583, 3800
Zero-point energy: 949 kJ/mol
Entropy at 298.15 K (vibrations below 60 cm^-1 counted as 60): 651.4 J/(mol K)
Rotational constants (GHz): 0.307, 0.225, 0.162

**COC(=O)[C@H](O)CC(=O)CC1CCC1, C10H16O4**

Vibrational wavenumbers, cm⁻¹: 17, 36, 59, 74, 95, 113, 132, 153, 168, 189, 209, 270, 320, 332, 362, 406, 424, 455, 479, 490, 611, 646, 690, 767, 789, 802, 823, 859, 911, 923, 937, 949, 967, 987, 999, 1040, 1069, 1086, 1123, 1140, 1166, 1186, 1203, 1216, 1224, 1247, 1257, 1259, 1266, 1273, 1278, 1294, 1298, 1341, 1359, 1395, 1421, 1449, 1452, 1460, 1484, 1489, 1491, 1497, 1508, 1518, 1770, 1796, 3007, 3010, 3045, 3046, 3050, 3054, 3068, 3069, 3079, 3106, 3113, 3124, 3135, 3153, 3183, 3732
Zero-point energy: 667 kJ/mol
Entropy at 298.15 K (vibrations below 60 cm^-1 counted as 60): 517.3 J/(mol K)
Rotational constants (GHz): 1.305, 0.334, 0.293